Relaxed molecules, calculated positions (Å). Atoms in no particular order

atom x y z
H1 0.795 0.123 2.083
C2 2.448 -2.154 -1.839
H3 -0.755 1.853 2.606
H4 -1.810 1.569 -0.980
C5 -0.314 0.180 -1.605
C6 -1.326 1.792 1.680
H7 -1.488 2.797 1.294
H8 -0.609 0.179 -2.644
C9 0.482 0.145 1.048
C10 -0.976 0.953 -0.669
H11 1.988 -1.253 0.446
C12 -2.680 1.204 1.984
H13 2.782 -2.633 -2.753
C14 -0.582 0.950 0.672
H15 2.153 -2.916 -1.115
S16 -4.097 1.782 1.510
Br17 -2.544 -0.411 3.007
C18 0.761 -0.623 -1.214
O19 1.348 -1.343 -2.204
H20 3.260 -1.554 -1.424
C21 1.161 -0.642 0.118

Bonds of each atom but hydrogen, with their lengths:
C2: H13 1.085, H15 1.092, O19 1.415, H20 1.092
C5: H8 1.080, C10 1.383, C18 1.398
C6: H3 1.090, H7 1.089, C12 1.507, C14 1.509
C9: H1 1.082, C14 1.386, C21 1.395
C10: H4 1.082, C5 1.383, C14 1.398
C12: C6 1.507, S16 1.602, Br17 1.917
C14: C6 1.509, C9 1.386, C10 1.398
S16: C12 1.602
Br17: C12 1.917
C18: C5 1.398, O19 1.358, C21 1.391
O19: C2 1.415, C18 1.358
C21: C9 1.395, H11 1.079, C18 1.391

Double bond: C12=S16
Aromatic bonds: C5:C10, C5:C18, C9:C14, C9:C21, C10:C14, C18:C21

SMILES: COc1ccc(CC(=S)Br)cc1

Atoms in the order of the SMILES: C2, O19, C18, C21, C9, C14, C6, C12, S16, Br17, C10, C5

---

atom x y z
H1 -0.810 0.538 2.342
H2 0.438 -0.565 -2.076
C3 1.809 -0.736 3.132
H4 2.753 -1.259 -0.152
C5 -2.096 1.508 0.935
C6 -2.618 1.658 -0.285
H7 0.517 -1.436 0.980
H8 2.282 0.910 1.914
C9 -2.274 0.799 -1.468
O10 0.008 0.492 0.442
H11 1.284 -1.678 3.230
H12 -0.426 1.582 -1.697
H13 -1.950 -0.185 -1.134
C14 1.918 -0.613 -0.429
C15 1.759 -0.037 2.000
H16 0.958 -2.751 -3.001
H17 -1.585 -0.566 1.202
H18 -3.285 2.495 -0.463
C19 1.492 -2.372 -2.142
H20 -3.153 0.656 -2.097
C21 1.214 -1.175 -1.626
C22 -1.124 0.425 1.302
H23 2.325 0.377 -0.653
C24 1.002 -0.471 0.781
H25 2.266 -3.001 -1.718
H26 -1.513 2.232 -2.713
H27 -2.363 2.211 1.713
N28 -1.206 1.358 -2.306
H29 2.376 -0.392 3.986

Bonds of each atom but hydrogen, with their lengths:
C3: H11 1.083, C15 1.331, H29 1.081
C5: C6 1.335, C22 1.501, H27 1.082
C6: C5 1.335, C9 1.502, H18 1.085
C9: C6 1.502, H13 1.088, H20 1.090, N28 1.468
O10: C22 1.423, C24 1.425
C14: H4 1.091, C21 1.498, H23 1.094, C24 1.524
C15: C3 1.331, H8 1.085, C24 1.499
C19: H16 1.080, C21 1.333, H25 1.084
C21: H2 1.085, C14 1.498, C19 1.333
C22: H1 1.092, C5 1.501, O10 1.423, H17 1.098
C24: H7 1.098, O10 1.425, C14 1.524, C15 1.499
N28: C9 1.468, H12 1.015, H26 1.012

Double bonds: C3=C15, C5=C6, C19=C21

SMILES: C=CC[C@@H](C=C)OC/C=C\CN

Atoms in the order of the SMILES: C19, C21, C14, C24, C15, C3, O10, C22, C5, C6, C9, N28

---

atom x y z
H1 1.844 0.443 -0.585
C2 -3.962 -0.489 -0.637
N3 3.785 1.731 -1.783
H4 3.095 1.337 -2.409
C5 4.537 0.674 -1.128
H6 4.366 -1.098 0.169
H7 -0.257 0.337 -0.212
H8 -4.762 0.163 -0.991
C9 -2.960 0.293 0.209
H10 0.080 -2.193 1.565
H11 5.293 1.142 -0.493
H12 -4.467 1.621 1.027
H13 3.279 2.277 -1.099
H14 -2.500 1.065 -0.414
H15 2.403 -2.074 1.148
C16 3.771 -0.322 -0.306
C17 2.443 -0.327 -0.116
C18 0.441 -1.389 0.933
H19 -2.973 1.564 1.973
C20 -0.571 -0.483 0.425
H21 -4.418 -1.286 -0.047
C22 -1.876 -0.612 0.706
H23 -4.114 0.220 2.039
H24 -3.479 -0.943 -1.501
H25 5.100 0.136 -1.895
C26 1.767 -1.321 0.696
H27 -2.195 -1.434 1.344
C28 -3.669 0.969 1.382

Bonds of each atom but hydrogen, with their lengths:
C2: H8 1.091, C9 1.527, H21 1.091, H24 1.089
N3: H4 1.012, C5 1.453, H13 1.011
C5: N3 1.453, H11 1.093, C16 1.501, H25 1.093
C9: C2 1.527, H14 1.093, C22 1.497, C28 1.528
C16: C5 1.501, H6 1.087, C17 1.342
C17: H1 1.082, C16 1.342, C26 1.451
C18: H10 1.085, C20 1.450, C26 1.349
C20: H7 1.085, C18 1.450, C22 1.341
C22: C9 1.497, C20 1.341, H27 1.088
C26: H15 1.084, C17 1.451, C18 1.349
C28: C9 1.528, H12 1.090, H19 1.090, H23 1.091

Double bonds: C16=C17, C18=C26, C20=C22

SMILES: CC(C)/C=C/C=C\C=C\CN

Atoms in the order of the SMILES: C2, C9, C28, C22, C20, C18, C26, C17, C16, C5, N3

---

atom x y z
C1 3.099 -0.900 2.798
H2 -2.250 1.733 0.859
C3 -2.719 1.267 -1.178
H4 4.629 -0.261 4.119
O5 -3.136 0.697 -3.397
H6 1.457 0.300 3.217
C7 -2.761 0.017 -4.583
H8 3.768 -1.700 4.643
H9 -3.639 1.831 -1.212
C10 -2.315 0.580 -2.330
H11 0.546 -0.786 -1.176
C12 1.320 -0.362 1.242
C13 -1.134 -0.160 -2.324
C14 -1.950 1.210 -0.037
N15 1.936 -0.260 2.531
C16 0.036 0.440 1.232
H17 1.103 -1.405 0.995
H18 -2.706 -1.060 -4.416
C19 3.646 -0.719 4.190
C20 -0.760 0.470 -0.014
H21 1.988 0.005 0.459
H22 -0.805 -0.695 -3.201
O23 -0.318 1.038 2.233
H24 -1.802 0.379 -4.956
O25 3.664 -1.580 1.955
H26 -3.537 0.234 -5.307
C27 -0.367 -0.208 -1.165
H28 3.007 -0.106 4.821

Bonds of each atom but hydrogen, with their lengths:
C1: N15 1.354, C19 1.507, O25 1.222
C3: H9 1.080, C10 1.401, C14 1.377
O5: C7 1.418, C10 1.351
C7: O5 1.418, H18 1.091, H24 1.091, H26 1.083
C10: C3 1.401, O5 1.351, C13 1.394
C12: N15 1.432, C16 1.514, H17 1.094, H21 1.093
C13: C10 1.394, H22 1.079, C27 1.391
C14: H2 1.080, C3 1.377, C20 1.402
N15: C1 1.354, H6 1.007, C12 1.432
C16: C12 1.514, C20 1.479, O23 1.219
C19: C1 1.507, H4 1.087, H8 1.087, H28 1.087
C20: C14 1.402, C16 1.479, C27 1.392
O23: C16 1.219
O25: C1 1.222
C27: H11 1.081, C13 1.391, C20 1.392

Double bonds: C1=O25, C16=O23
Aromatic bonds: C3:C10, C3:C14, C10:C13, C13:C27, C14:C20, C20:C27

SMILES: COc1ccc(C(=O)CNC(C)=O)cc1

Atoms in the order of the SMILES: C7, O5, C10, C3, C14, C20, C16, O23, C12, N15, C1, C19, O25, C27, C13

---

atom x y z
H1 -1.004 1.428 -1.130
H2 1.835 0.495 0.516
C3 -0.764 0.382 -1.262
H4 0.403 1.441 0.841
C5 0.076 -0.253 -0.441
H6 1.069 0.163 2.880
H7 0.280 -1.305 -0.593
C8 0.603 -0.324 2.007
O9 0.029 -1.378 2.120
C10 0.758 0.418 0.701
C11 -1.389 -0.278 -2.366
N12 -1.898 -0.790 -3.272

Bonds of each atom but hydrogen, with their lengths:
C3: H1 1.081, C5 1.335, C11 1.430
C5: C3 1.335, H7 1.082, C10 1.490
C8: H6 1.103, O9 1.205, C10 1.510
O9: C8 1.205
C10: H2 1.095, H4 1.092, C5 1.490, C8 1.510
C11: C3 1.430, N12 1.158
N12: C11 1.158

Double bonds: C3=C5, C8=O9
Triple bond: C11#N12

SMILES: N#C/C=C/CC=O

Atoms in the order of the SMILES: N12, C11, C3, C5, C10, C8, O9

---

atom x y z
C1 0.377 -0.520 -0.376
H2 0.931 -0.239 -1.278
H3 -1.028 3.633 0.553
C4 2.246 0.143 1.166
C5 -1.636 0.144 -1.834
H6 3.923 -1.094 1.160
C7 -3.554 -0.317 -0.624
H8 0.161 0.347 1.613
H9 0.346 -2.641 -0.753
H10 -1.631 1.988 0.195
H11 -4.584 -0.421 -0.326
H12 2.705 -2.149 -0.925
H13 -0.955 2.377 1.817
H14 -1.042 0.503 -2.662
C15 -3.057 0.182 -1.792
H16 2.735 0.922 1.735
C17 -1.077 -0.381 -0.702
C18 0.832 0.418 0.751
S19 0.768 2.183 0.194
C20 2.893 -0.980 0.845
H21 -3.679 0.558 -2.589
S22 -2.301 -0.844 0.421
H23 2.526 -3.057 0.556
O24 1.665 2.952 1.094
H25 0.304 -2.211 0.950
C26 -0.897 2.570 0.747
C27 0.760 -1.958 -0.011
C28 2.272 -2.109 0.079

Bonds of each atom but hydrogen, with their lengths:
C1: H2 1.095, C17 1.497, C18 1.535, C27 1.532
C4: H16 1.082, C18 1.499, C20 1.335
C5: H14 1.080, C15 1.422, C17 1.367
C7: H11 1.077, C15 1.364, S22 1.715
C15: C5 1.422, C7 1.364, H21 1.079
C17: C1 1.497, C5 1.367, S22 1.724
C18: C1 1.535, C4 1.499, H8 1.095, S19 1.852
S19: C18 1.852, O24 1.485, C26 1.797
C20: C4 1.335, H6 1.083, C28 1.499
S22: C7 1.715, C17 1.724
O24: S19 1.485
C26: H3 1.088, H10 1.087, H13 1.089, S19 1.797
C27: C1 1.532, H9 1.090, H25 1.093, C28 1.522
C28: H12 1.094, C20 1.499, H23 1.091, C27 1.522

Double bonds: C4=C20, S19=O24
Aromatic bonds: C5:C15, C5:C17, C7:C15, C7:S22, C17:S22

SMILES: C[S@@](=O)[C@@H]1C=CCC[C@H]1c1cccs1

Atoms in the order of the SMILES: C26, S19, O24, C18, C4, C20, C28, C27, C1, C17, C5, C15, C7, S22

---

atom x y z
F1 -2.698 -0.403 -3.094
C2 0.554 -1.051 -1.759
H3 1.156 -1.917 -1.509
H4 -1.003 -2.140 -2.637
H5 -2.157 1.515 1.018
H6 -2.666 0.883 2.600
C7 -0.612 0.547 2.207
H8 1.529 -1.199 2.769
H9 -1.695 2.348 2.510
C10 -0.632 -1.171 -2.352
H11 -0.173 0.971 0.263
H12 2.825 -0.590 -0.601
O13 1.080 0.155 -1.457
C14 1.387 -0.172 0.925
F15 -1.729 0.765 -1.563
F16 -0.990 0.814 -3.581
H17 2.874 -1.499 1.513
H18 2.461 1.138 -0.395
C19 2.037 0.135 -0.393
C20 -1.503 0.000 -2.652
C21 -1.866 1.373 2.056
C22 1.951 -1.013 1.798
O23 -0.331 -0.031 3.236
N24 0.196 0.540 1.095

Bonds of each atom but hydrogen, with their lengths:
F1: C20 1.336
C2: H3 1.084, C10 1.331, O13 1.350
C7: C21 1.509, O23 1.213, N24 1.375
C10: C2 1.331, H4 1.076, C20 1.490
O13: C2 1.350, C19 1.431
C14: C19 1.501, C22 1.337, N24 1.398
F15: C20 1.350
F16: C20 1.337
C19: H12 1.091, O13 1.431, C14 1.501, H18 1.089
C20: F1 1.336, C10 1.490, F15 1.350, F16 1.337
C21: H5 1.087, H6 1.084, C7 1.509, H9 1.089
C22: H8 1.075, C14 1.337, H17 1.081
O23: C7 1.213
N24: C7 1.375, H11 1.007, C14 1.398

Double bonds: C2=C10, C7=O23, C14=C22

SMILES: C=C(CO/C=C\C(F)(F)F)NC(C)=O

Atoms in the order of the SMILES: C22, C14, C19, O13, C2, C10, C20, F16, F15, F1, N24, C7, C21, O23

---

atom x y z
H1 3.064 0.181 0.047
H2 -2.908 -0.993 0.549
C3 -0.300 -0.202 -0.055
C4 0.804 -0.927 -2.912
C5 0.338 1.258 1.748
H6 0.050 -0.154 -2.998
Br7 -4.805 0.140 1.735
H8 -1.051 -0.717 -0.638
C9 -0.663 0.590 1.038
H10 2.440 1.618 1.963
C11 1.034 -0.345 -0.416
O12 0.424 -2.049 -2.115
C13 2.025 0.303 0.321
H14 1.355 -1.170 -3.811
H15 0.067 1.881 2.590
C16 -3.037 -0.107 1.150
C17 1.674 1.109 1.395
C18 -2.058 0.739 1.471
H19 -2.282 1.581 2.114
C20 1.413 -1.160 -1.598
H21 2.414 -1.575 -1.576

Bonds of each atom but hydrogen, with their lengths:
C3: H8 1.081, C9 1.398, C11 1.389
C4: H6 1.083, O12 1.428, H14 1.082, C20 1.467
C5: C9 1.397, H15 1.082, C17 1.390
Br7: C16 1.879
C9: C3 1.398, C5 1.397, C18 1.468
C11: C3 1.389, C13 1.395, C20 1.485
O12: C4 1.428, C20 1.427
C13: H1 1.081, C11 1.395, C17 1.388
C16: H2 1.078, Br7 1.879, C18 1.333
C17: C5 1.390, H10 1.081, C13 1.388
C18: C9 1.468, C16 1.333, H19 1.083
C20: C4 1.467, C11 1.485, O12 1.427, H21 1.084

Double bond: C16=C18
Aromatic bonds: C3:C9, C3:C11, C5:C9, C5:C17, C11:C13, C13:C17

SMILES: Br/C=C/c1cccc([C@@H]2CO2)c1

Atoms in the order of the SMILES: Br7, C16, C18, C9, C5, C17, C13, C11, C20, C4, O12, C3